# Conformers of C[Si](C)(C)[C@H]1CC[C@H]2CC[C@@H]3C[C@@H](N)[C@]231, computed (gas phase, atoms numbered as in the SMILES, hydrogens last, from a machine-learned potential, ±0.4 kJ/mol)

| conformer | shape | energy above the lowest (kJ/mol) |
| --- | --- | --- |
| 1 | C1-Si2-C5-C6 180°; C12-C13-N14-H39 56° | 0.00 |
| 2 | C1-Si2-C5-C6 23°; C12-C13-N14-H39 169° | 10.29 |
| 3 | C1-Si2-C5-C6 -63°; C12-C13-N14-H39 -79° | 11.06 |
| 4 | C1-Si2-C5-C6 134°; C12-C13-N14-H39 -83° | 11.69 |